## Calculated vibrations (gas phase, harmonic)

### C#C[C@@]12CCN[C@@H]1OCN[C@@H]2NO, C8H13N3O2

Vibrational wavenumbers, cm⁻¹: 74, 85, 121, 136, 161, 203, 231, 278, 311, 360, 372, 402, 426, 457, 494, 519, 581, 633, 649, 651, 675, 740, 757, 834, 853, 870, 894, 943, 952, 991, 1002, 1031, 1047, 1049, 1088, 1136, 1150, 1163, 1176, 1186, 1245, 1253, 1268, 1299, 1306, 1330, 1358, 1366, 1374, 1382, 1410, 1413, 1453, 1485, 1488, 1499, 1513, 1535, 2162, 3010, 3024, 3030, 3045, 3082, 3100, 3141, 3156, 3460, 3469, 3532, 3580, 3836
Zero-point energy: 137.7 kcal/mol
Entropy at 298.15 K (vibrations below 60 cm^-1 counted as 60): 443.2 J/(mol K)
Rotational constants (GHz): 1.026, 0.868, 0.648

### C#C[C@@]12CCN[C@H]1OCN[C@H]2NO, C8H13N3O2

Vibrational wavenumbers, cm⁻¹: 65, 98, 124, 135, 156, 195, 238, 262, 323, 346, 377, 391, 438, 463, 488, 526, 578, 641, 660, 675, 698, 716, 731, 805, 870, 884, 926, 939, 973, 994, 1008, 1034, 1056, 1094, 1108, 1139, 1144, 1166, 1180, 1213, 1247, 1265, 1286, 1291, 1304, 1343, 1363, 1363, 1381, 1396, 1413, 1421, 1474, 1478, 1493, 1502, 1511, 1520, 2164, 2936, 2991, 3027, 3066, 3075, 3117, 3141, 3156, 3460, 3485, 3500, 3504, 3832
Zero-point energy: 137.8 kcal/mol
Entropy at 298.15 K (vibrations below 60 cm^-1 counted as 60): 443.4 J/(mol K)
Rotational constants (GHz): 1.044, 0.827, 0.652